**Bond strengths (calculated, isolated molecules, 298.15 K, ±0.5 kcal/mol)**

CC(C)(CCl)C(=O)O:

bond: radicals formed; bond dissociation enthalpy (kcal/mol)
O-H: CC(C)(CCl)C([O])=O + hydrogen atom, [H]; 109.5
C-O: CC(C)([C]=O)CCl + hydroxyl radical, [OH]; 108.4
C-H: [CH2]C(C)(CCl)C(=O)O + hydrogen atom, [H]; 102.7
C-H: CC(C)([CH]Cl)C(=O)O + hydrogen atom, [H]; 98.5
C-C: C[C](C)CCl + O=[C]O; 86.4
C-Cl: [CH2]C(C)(C)C(=O)O + chlorine atom, [Cl]; 84.9
C-C: methyl radical, [CH3] + C[C](CCl)C(=O)O; 80.7
C-C: C[C](C)C(=O)O + [CH2]Cl; 77.8

CC(C)(CCl)C(N)=O:

N-H: CC(C)(CCl)C([NH])=O + hydrogen atom, [H]; 111.4
C-H: [CH2]C(C)(CCl)C(N)=O + hydrogen atom, [H]; 101.1
C-N: CC(C)([C]=O)CCl + amino radical, [NH2]; 98.3
C-H: CC(C)([CH]Cl)C(N)=O + hydrogen atom, [H]; 97.8
C-Cl: [CH2]C(C)(C)C(N)=O + chlorine atom, [Cl]; 84.7
C-C: methyl radical, [CH3] + C[C](CCl)C(N)=O; 81.8
C-C: C[C](C)CCl + N[C]=O; 81.5
C-C: C[C](C)C(N)=O + [CH2]Cl; 80.0